Computed tautomers (isolated molecules, 298.15 K, from a machine-learned potential, ±2 kJ/mol)

tautomer A,tautomer B,ΔH (A to B) (kJ/mol),ΔG (A to B) (kJ/mol)
OC(=CC(F)F)ON=CC(F)F,O=C(CC(F)F)ON=CC(F)F,-86,-86
OC(=CC(F)F)ON=C[SiH3],O=C(CC(F)F)ON=C[SiH3],-80,-79
OC(=CC(F)F)ON=Cc1ccc(F)cc1,O=C(CC(F)F)ON=Cc1ccc(F)cc1,-83,-84
OC=NOC(O)=CC1CCC1,O=C(CC1CCC1)ON=CO,-90,-88
O=CNOC(O)=CC1CCC1,O=C(CC1CCC1)ON=CO,-84,-85
O=CNOC(=O)CC1CCC1,O=C(CC1CCC1)ON=CO,11,11
OC(=CC1CCC1)ON=Cc1ccc(F)cc1,O=C(CC1CCC1)ON=Cc1ccc(F)cc1,-90,-91
OC(=CC1CO1)ON=CBr,O=C(CC1CO1)ON=CBr,-76,-80
OC(=CC1CO1)ON=CC(F)F,O=C(CC1CO1)ON=CC(F)F,-85,-86
OC(=CCCl)ON=COc1ccccc1,O=C(CCCl)ON=COc1ccccc1,-87,-86
O=[N+]([O-])c1ccc(C=NOC(O)=CCCl)cc1,O=C(CCCl)ON=Cc1ccc([N+](=O)[O-])cc1,-87,-89
OC(=CCCl)ON=Cc1ccco1,O=C(CCCl)ON=Cc1ccco1,-80,-81
OC(=CCCl)ON=Cc1ccncc1,O=C(CCCl)ON=Cc1ccncc1,-86,-88
OC(=CCF)ONC=S,O=C(CCF)ON=CS,-104,-108
O=C(CCF)ONC=S,O=C(CCF)ON=CS,-18,-18
OC(=CCF)ON=CS,O=C(CCF)ON=CS,-86,-84